Tautomeric equilibria, calculated (gas phase, 298.15 K, machine-learned potential, ±0.5 kcal/mol)

tautomer A: tautomer B; ΔH (A to B) (kcal/mol); ΔG (A to B) (kcal/mol); B at equilibrium (%)
- C#CC1CC(C(C)(C)C)OC1=O: C#CC1=C(O)OC(C(C)(C)C)C1; 15.7; 15.6; <1
- C#CC1CC(C(C)=O)C(=O)O1: C#CC1CC(C(=C)O)C(=O)O1; 10.8; 11.7; <1
- C#CC1CC(C(C)=O)C(=O)O1: C#CC1CC(C(=C)O)=C(O)O1; 28.1; 28.6; <1
- C#CC1CC(C(C)=O)C(=O)O1: C#CC1CC(=C(C)O)C(=O)O1; 0.6; 1.1; 14
- C#CC1CC(C(C)=O)C(=O)O1: C#CC1CC(C(C)=O)=C(O)O1; 9.0; 9.1; <1
- C#CC1CC(C(C)=O)OC1=O: C#CC1CC(=C(C)O)OC1=O; 8.2; 8.1; <1
- C#CC1CC(C(C)=O)OC1=O: C#CC1=C(O)OC(C(C)=O)C1; 15.6; 15.4; <1
- C#CC1CC(C(C)=O)OC1=O: C#CC1=C(O)OC(C(=C)O)C1; 26.7; 26.8; <1
- C#CC1CC(C(C)=O)OC1=O: C#CC1=C(O)OC(=C(C)O)C1; 23.5; 23.2; <1
- C#CC1CC(C(C)C)C(=O)O1: C#CC1CC(C(C)C)=C(O)O1; 24.1; 23.3; <1
- C#CC1CC(C(C)C)OC1=O: C#CC1=C(O)OC(C(C)C)C1; 15.9; 15.8; <1
- C#CC1CC(C(F)(F)F)C(=O)O1: C#CC1CC(C(F)(F)F)=C(O)O1; 20.0; 19.9; <1
- C#CC1CC(C(F)(F)F)OC1=O: C#CC1=C(O)OC(C(F)(F)F)C1; 15.3; 15.1; <1
- C#CC1CC(C)C(=O)O1: C#CC1CC(C)=C(O)O1; 23.8; 23.0; <1
- C#CC1CC(C)OC1=O: C#CC1=C(O)OC(C)C1; 15.9; 15.7; <1
- C#CC1CC(C=O)C(=O)O1: C#CC1CC(=CO)C(=O)O1; -0.6; 0.3; 39
- C#CC1CC(C=O)C(=O)O1: C#CC1CC(C=O)=C(O)O1; 8.2; 9.1; <1
- C#CC1CC(CC)OC1=O: C#CC1=C(O)OC(CC)C1; 16.0; 15.8; <1
- C#CC1CC(CN)C(=O)O1: C#CC1CC(CN)=C(O)O1; 22.1; 22.1; <1